Bond dissociation enthalpies (computed, gas phase, 298.15 K, from a machine-learned potential, ±1.9 kJ/mol):

**COc1cc(F)on1**

bond	radicals formed	bond dissociation enthalpy (kJ/mol)
C-O	methyl radical, [CH3] + [O]c1cc(F)on1	300
C-O	methoxy radical, C[O] + Fc1c[c]no1	455
C-F	COc1c[c]on1 + fluorine atom, [F]	543
C-H	[CH2]Oc1cc(F)on1 + hydrogen atom, [H]	419
C-H	COc1[c]c(F)on1 + hydrogen atom, [H]	518

**COc1cc(O)on1**

bond	radicals formed	bond dissociation enthalpy (kJ/mol)
C-O	methyl radical, [CH3] + [O]c1cc(O)on1	294
C-O	methoxy radical, C[O] + Oc1c[c]no1	452
C-O	COc1c[c]on1 + hydroxyl radical, [OH]	498
C-H	[CH2]Oc1cc(O)on1 + hydrogen atom, [H]	417
C-H	COc1[c]c(O)on1 + hydrogen atom, [H]	517
O-H	COc1cc([O])on1 + hydrogen atom, [H]	329

**COc1cc(SC)on1**

bond	radicals formed	bond dissociation enthalpy (kJ/mol)
C-O	methyl radical, [CH3] + CSc1cc([O])no1	292
C-O	methoxy radical, C[O] + CSc1c[c]no1	451
C-S	COc1c[c]on1 + C[S]	386
C-S	COc1cc([S])on1 + methyl radical, [CH3]	277
C-H	[CH2]Oc1cc(SC)on1 + hydrogen atom, [H]	417
C-H	COc1[c]c(SC)on1 + hydrogen atom, [H]	512
C-H	[CH2]Sc1cc(OC)no1 + hydrogen atom, [H]	400

**COc1ccno1**

bond	radicals formed	bond dissociation enthalpy (kJ/mol)
C-O	methyl radical, [CH3] + [O]c1ccno1	233
C-O	methoxy radical, C[O] + [c]1ccno1	456
C-H	[CH2]Oc1ccno1 + hydrogen atom, [H]	418
C-H	COc1[c]cno1 + hydrogen atom, [H]	510
C-H	COc1c[c]no1 + hydrogen atom, [H]	485

**CP(C)c1cc(S)no1**

bond	radicals formed	bond dissociation enthalpy (kJ/mol)
C-P	methyl radical, [CH3] + C[P]c1cc(S)no1	296
C-P	C[P]C + Sc1c[c]on1	392
C-S	CP(C)c1c[c]no1 + sulfanyl radical, [SH]	384
C-H	[CH2]P(C)c1cc(S)no1 + hydrogen atom, [H]	415
C-H	CP(C)c1[c]c(S)no1 + hydrogen atom, [H]	509
S-H	CP(C)c1cc([S])no1 + hydrogen atom, [H]	353

**CP(C)c1ccon1**

bond	radicals formed	bond dissociation enthalpy (kJ/mol)
C-P	methyl radical, [CH3] + C[P]c1ccon1	296
C-P	C[P]C + [c]1ccon1	378
C-H	[CH2]P(C)c1ccon1 + hydrogen atom, [H]	411
C-H	CP(C)c1[c]con1 + hydrogen atom, [H]	508
C-H	CP(C)c1c[c]on1 + hydrogen atom, [H]	491

**CS(=O)(=O)c1ccno1**

bond	radicals formed	bond dissociation enthalpy (kJ/mol)
C-S	methyl radical, [CH3] + O=[S](=O)c1ccno1	311
C-S	C[S](=O)=O + [c]1ccno1	344
C-H	[CH2]S(=O)(=O)c1ccno1 + hydrogen atom, [H]	438
C-H	CS(=O)(=O)c1[c]cno1 + hydrogen atom, [H]	516
C-H	CS(=O)(=O)c1c[c]no1 + hydrogen atom, [H]	492

**CS(=O)c1ccon1**

bond	radicals formed	bond dissociation enthalpy (kJ/mol)
C-S	methyl radical, [CH3] + O=[S]c1ccon1	220
C-S	C[S]=O + [c]1ccon1	279
C-H	[CH2]S(=O)c1ccon1 + hydrogen atom, [H]	430
C-H	CS(=O)c1[c]con1 + hydrogen atom, [H]	517
C-H	CS(=O)c1c[c]on1 + hydrogen atom, [H]	499